Calculated positions (Å), a relaxed molecule. Atoms in the order of the SMILES, hydrogens last

N#CC[C@@H](CN)CC(F)F

atom x y z
N1 2.309 -2.217 0.907
C2 1.575 -1.377 1.212
C3 0.637 -0.303 1.544
C4 0.034 0.336 0.284
C5 1.134 0.989 -0.552
N6 0.552 1.782 -1.629
C7 -0.758 -0.649 -0.571
C8 -2.123 -0.991 -0.044
F9 -2.861 0.140 0.140
F10 -2.048 -1.602 1.177
H11 -0.142 -0.715 2.179
H12 1.176 0.451 2.120
H13 -0.643 1.124 0.625
H14 1.753 0.209 -0.999
H15 1.783 1.568 0.116
H16 0.141 2.630 -1.263
H17 1.262 2.060 -2.290
H18 -0.897 -0.207 -1.557
H19 -0.201 -1.580 -0.700
H20 -2.686 -1.650 -0.702